## Isomers, computed (gas phase, 298.15 K, ±0.2 kcal/mol)

### C16H15NS

isomer	ΔH relative to the lowest isomer listed (kcal/mol)
Nc1ccc([C@H]2C=C[C@@H](c3cccs3)C=C2)cc1	0.0
Nc1ccc([C@H]2C=C[C@H](c3cccs3)C=C2)cc1	0.4

### C6H9Br

isomer	ΔH relative to the lowest isomer listed (kcal/mol)
BrC/C=C\C1CC1	0.0
BrC/C=C/C1CC1	0.0